## Reaction energies (calculated, isolated molecules, 298.15 K, ±3 kJ/mol)

{"reaction": "NC(CC(=O)O)Cc1ccccc1 + ClCl → NC(CC(=O)O)Cc1cccc(Cl)c1 + Cl", "reaction_enthalpy_kj_per_mol": -118.7, "delta_g_kj_per_mol": -115.6}
{"reaction": "CC(C)(C)c1ccc2nc(C(F)(F)F)[nH]c2c1 + ClCl → CC(C)(C)c1cc2[nH]c(C(F)(F)F)nc2cc1Cl + Cl", "reaction_enthalpy_kj_per_mol": -102.2, "delta_g_kj_per_mol": -98.7}
{"reaction": "C=Cc1cncc(N)c1 + Br → Nc1cncc(CCBr)c1", "reaction_enthalpy_kj_per_mol": -62.5, "delta_g_kj_per_mol": -18.7}